Reaction enthalpies from bond strengths (computed, gas phase, 298.15 K, bond dissociation enthalpies in kcal/mol, machine-learned potential, ±0.4 kcal/mol)

OCC(S)Cl + [H][H] -> SCCl + CO; broken C-C in OCC(S)Cl 82.4, H-H in [H][H] 104.1; formed C-H in SCCl 93.2, C-H in CO 96.0; ΔH 186.5 - 189.2 = -2.7 kcal/mol